Computed conformers (gas phase, atoms numbered as in the SMILES, hydrogens last, machine-learned potential, ±0.4 kJ/mol):

FC(F)[C@H]1CCCC[C@H]2C[C@@H]3CCCO[C@@H]3[C@@H]21

conformer	shape	relative energy (kJ/mol)
1	F1-C2-C4-C5 -65°; C10 on C11 axial; C17 on C16 equatorial	0.00
2	F1-C2-C4-C5 169°; C10 on C11 axial; C17 on C16 equatorial	9.68
3	F1-C2-C4-C5 -62°	13.66
4	F1-C2-C4-C5 51°	17.09
5	F1-C2-C4-C5 171°	17.91

FC(F)[C@H]1CCCC[C@H]2SCN[C@H]21

conformer	shape	relative energy (kJ/mol)
1	F1-C2-C4-C5 74°	0.00
2	F1-C2-C4-C5 176°	0.95
3	F1-C2-C4-C5 -76°	2.53
4	F1-C2-C4-C5 178°	2.94
5	F1-C2-C4-C5 72°	5.86

FC(F)[C@H]1CCCC[C@@H]2SCN[C@H]21

conformer	shape	relative energy (kJ/mol)
1	F1-C2-C4-C5 -178°	0.00
2	F1-C2-C4-C5 -58°	5.67
3	F1-C2-C4-C5 31°	13.29
4	F1-C2-C4-C5 160°	16.57
5	F1-C2-C4-C5 178°	21.89